**Calculated reaction thermochemistry (isolated molecules, 298.15 K, from a machine-learned potential, ±0.03 eV)**

reaction: type, ΔH (eV), ΔG (eV)
O=CN1C=CC=CC1 + [H][H] (hydrogen) → O=CN1C=CCCC1: hydrogenation of the C=C bond, -1.190, -0.792
O=CN1C=CC=CC1 + O (water) → O=CN1C=CCC(O)C1: addition of water to the C=C bond, -0.395, 0.111
O=CN1C=CC=CC1 + BrBr (bromine) → O=CN1C=CC(Br)C(Br)C1: addition of bromine to the C=C bond, -1.221, -0.700
O=CN1C=CC=CC1 + BrBr (bromine) → O=CN1CC=CC(Br)C1Br: addition of bromine to the C=C bond, -1.061, -0.556
C=CCSC=COc1ccccc1 + O (water) → C=CCSC(O)COc1ccccc1: addition of water to the C=C bond, -0.367, 0.116
C=CCSC=COc1ccccc1 + [H][H] (hydrogen) → C=CCSCCOc1ccccc1: hydrogenation of the C=C bond, -1.217, -0.820
C=CCSC=COc1ccccc1 + C (methane) → C=CC (propene) + CSC=COc1ccccc1: exchange of groups with methane, 0.188, 0.088
C=CCSC=COc1ccccc1 + OO (hydrogen peroxide) → C=CCS(=O)C=COc1ccccc1 + O (water): oxidation of the sulfur atom with hydrogen peroxide, -2.179, -2.112
CP(C)(=O)c1cccc(O)c1 + O[N+](=O)[O-] (nitric acid) → CP(C)(=O)c1cc(O)cc([N+](=O)[O-])c1 + O (water): nitration of the aromatic ring with nitric acid, -1.286, -1.223
CP(C)(=O)c1cccc(O)c1 + O[N+](=O)[O-] (nitric acid) → CP(C)(=O)c1cccc(O)c1[N+](=O)[O-] + O (water): nitration of the aromatic ring with nitric acid, -1.200, -1.110
CP(C)(=O)c1cccc(O)c1 + ClCl (chlorine) → CP(C)(=O)c1cccc(O)c1Cl + Cl (hydrogen chloride): chlorination of the aromatic ring, -1.252, -1.215
CP(C)(=O)c1cccc(O)c1 + ClCl (chlorine) → CP(=O)(CCl)c1cccc(O)c1 + Cl (hydrogen chloride): chlorination of a saturated carbon, -1.015, -0.990
C#Cc1ccc2cccnc2c1 + O[N+](=O)[O-] (nitric acid) → C#Cc1cc([N+](=O)[O-])c2cccnc2c1 + O (water): nitration of the aromatic ring with nitric acid, -1.122, -1.064
C#Cc1ccc2cccnc2c1 + O[N+](=O)[O-] (nitric acid) → C#Cc1ccc2c([N+](=O)[O-])ccnc2c1 + O (water): nitration of the aromatic ring with nitric acid, -1.076, -1.018
C#Cc1ccc2cccnc2c1 + ClCl (chlorine) → C#Cc1ccc2cc(Cl)cnc2c1 + Cl (hydrogen chloride): chlorination of the aromatic ring, -1.236, -1.216
C#Cc1ccc2cccnc2c1 + [H][H] (hydrogen) → C=Cc1ccc2cccnc2c1: hydrogenation of the C#C bond to C=C, -1.803, -1.421